**Reaction enthalpies from bond strengths, computed (isolated molecules, 298.15 K, bond dissociation enthalpies in kJ/mol, ±3 kJ/mol)**

O=C1OC(C(F)(F)F)CC1c1ccccc1 + CCl → CC1CC(C(F)(F)F)OC1=O + Clc1ccccc1: ΔH -8 kJ/mol
  broken: C-C in O=C1OC(C(F)(F)F)CC1c1ccccc1 405, C-Cl in CCl 350
  formed: C-C in CC1CC(C(F)(F)F)OC1=O 358, C-Cl in Clc1ccccc1 405